Computed isomers (isolated molecules, 298.15 K)

C4H10BrNO (±0.3 kcal/mol)

isomer: enthalpy above the lowest of these (kcal/mol)
N[C@@H](Br)CCCO: 0.0
NCC[C@@H](O)CBr: 1.3
NCC[C@@H](Br)CO: 4.1
CN(C)[C@@H](Br)CO: 9.3
CO[C@@H](Br)CCN: 11.2
CN(C)C[C@@H](O)Br: 12.6

C9H10O3 (±0.2 kcal/mol)

O=C(/C=C/c1ccco1)CCO: 0.0
O=C(/C=C\c1ccco1)CCO: 3.3

C10H16 (±0.2 kcal/mol)

C=C[C@@H]1C[C@H]2CCC[C@@H]1C2: 0.0
C=C[C@@H]1C[C@@H]2CCC[C@H]1C2: 1.0

C10H9NO4S (±0.7 kcal/mol)

CC(=O)OC(=S)Cc1ccc([N+](=O)[O-])cc1: 0.0
O=C(/C=C\S)OCc1ccc([N+](=O)[O-])cc1: 2.1
COC(=O)CC(=S)c1ccc([N+](=O)[O-])cc1: 4.2
COC(=O)C(=S)Cc1ccc([N+](=O)[O-])cc1: 8.4
O=C(S)/C=C/[C@@H](O)c1ccc([N+](=O)[O-])cc1: 9.4
CS(=O)(=O)CC#Cc1ccc([N+](=O)[O-])cc1: 40.1
CS(=O)(=O)C=C=Cc1ccc([N+](=O)[O-])cc1: 41.0
CS(=O)(=O)C#CCc1ccc([N+](=O)[O-])cc1: 50.9

C11H16N2O2S (±0.3 kcal/mol)

CN(/C=C/S(C)(=O)=O)Cc1ccc(N)cc1: 0.0
CN(/C=C\S(C)(=O)=O)Cc1ccc(N)cc1: 6.8

C12H14O (±0.2 kcal/mol)

C=C(/C=C/COC)c1ccccc1: 0.0
C=C(/C=C\COC)c1ccccc1: 2.1

C11H21OP (±0.2 kcal/mol)

CP(C)[C@@]12CCCC[C@@H]1COCC2: 0.0
CP(C)[C@@]12CCCC[C@H]1COCC2: 3.5

C8H8BrNO (±0.2 kcal/mol)

Br/C=N\COc1ccccc1: 0.0
Br/C=N/COc1ccccc1: 1.0